Conformers (computed, gas phase, atoms numbered as in the SMILES, hydrogens last, machine-learned potential, ±0.4 kJ/mol)

**OB(O)/N=C/C=C\c1ccco1**

conformer,shape,energy above the lowest (kJ/mol)
1,H13-O1-B2-O3 178°; O1-B2-O3-H14 0°; O1-B2-N4-C5 -149°; N4-C5-C6-C7 -180°; C6-C7-C8-C9 -180°,0.00
2,H13-O1-B2-O3 1°; O1-B2-O3-H14 -177°; O1-B2-N4-C5 -33°; N4-C5-C6-C7 -171°; C6-C7-C8-C9 24°,3.68
3,H13-O1-B2-O3 -178°; O1-B2-O3-H14 0°; O1-B2-N4-C5 158°; N4-C5-C6-C7 -170°; C6-C7-C8-C9 22°,3.86
4,H13-O1-B2-O3 0°; O1-B2-O3-H14 -179°; O1-B2-N4-C5 -43°; N4-C5-C6-C7 3°; C6-C7-C8-C9 -7°,11.00
5,H13-O1-B2-O3 178°; O1-B2-O3-H14 -178°; O1-B2-N4-C5 -88°; N4-C5-C6-C7 -45°; C6-C7-C8-C9 172°,28.55

**O=C(O)CCC(=O)C[C@H]1CO1**

conformer,shape,energy above the lowest (kJ/mol)
1,O1-C2-O3-H12 1°; O1-C2-C4-C5 0°; C2-C4-C5-C6 -65°; C4-C5-C6-O7 -33°; C5-C6-C8-C9 178°,0.00
2,O1-C2-O3-H12 1°; O1-C2-C4-C5 -6°; C2-C4-C5-C6 -67°; C4-C5-C6-O7 -21°; C5-C6-C8-C9 159°,0.49
3,O1-C2-O3-H12 1°; O1-C2-C4-C5 -9°; C2-C4-C5-C6 -67°; C4-C5-C6-O7 -15°; C5-C6-C8-C9 73°,0.85

**C#CC[C@H](O)/C=C/c1ccco1**

conformer,shape,energy above the lowest (kJ/mol)
1,C2-C3-C4-O5 -59°; C3-C4-O5-H17 54°; C3-C4-C6-C7 120°; C6-C7-C8-C9 -180°,0.00
2,C2-C3-C4-O5 59°; C3-C4-O5-H17 -54°; C3-C4-C6-C7 131°; C6-C7-C8-C9 -179°,2.16
3,C2-C3-C4-O5 -57°; C3-C4-O5-H17 50°; C3-C4-C6-C7 -114°; C6-C7-C8-C9 178°,3.24
4,C2-C3-C4-O5 -173°; C3-C4-O5-H17 -172°; C3-C4-C6-C7 -119°; C6-C7-C8-C9 -179°,3.72
5,C2-C3-C4-O5 60°; C3-C4-O5-H17 -57°; C3-C4-C6-C7 -119°; C6-C7-C8-C9 -180°,5.09

**CC(=O)c1cccc(F)c1S**

conformer,shape,energy above the lowest (kJ/mol)
1,C1-C2-C4-C5 -1°; C8-C10-S11-H18 -180°,0.00
2,C1-C2-C4-C5 -153°; C8-C10-S11-H18 -6°,9.48

**O=C(OB(O)O)c1ccc[nH]1**

conformer,shape,energy above the lowest (kJ/mol)
1,O1-C2-O3-B4 -1°; C2-O3-B4-O5 0°; O3-B4-O5-H12 0°; O3-B4-O6-H13 180°; O1-C2-C7-C8 180°; hydrogen bond O5-H···O1 1.87 Å,0.00
2,O1-C2-O3-B4 0°; C2-O3-B4-O5 0°; O3-B4-O5-H12 0°; O3-B4-O6-H13 0°; O1-C2-C7-C8 0°; hydrogen bond O5-H···O1 1.87 Å,11.59
3,O1-C2-O3-B4 -30°; C2-O3-B4-O5 -28°; O3-B4-O5-H12 -178°; O3-B4-O6-H13 -5°; O1-C2-C7-C8 180°,25.20
4,O1-C2-O3-B4 25°; C2-O3-B4-O5 32°; O3-B4-O5-H12 -180°; O3-B4-O6-H13 -174°; O1-C2-C7-C8 -2°,44.84

**Cc1nncc(O[C@H](C)CP(C)C)c1SC(F)F**

conformer,shape,energy above the lowest (kJ/mol)
1,C5-C6-O7-C8 -12°; C6-O7-C8-C9 -72°; O7-C8-C10-P11 -61°; C8-C10-P11-C12 94°; C6-C14-S15-C16 -85°,0.00
2,C5-C6-O7-C8 -5°; C6-O7-C8-C9 -75°; O7-C8-C10-P11 66°; C8-C10-P11-C12 174°; C6-C14-S15-C16 70°,0.89
3,C5-C6-O7-C8 14°; C6-O7-C8-C9 -167°; O7-C8-C10-P11 -176°; C8-C10-P11-C12 162°; C6-C14-S15-C16 86°,3.57
4,C5-C6-O7-C8 -8°; C6-O7-C8-C9 -75°; O7-C8-C10-P11 -173°; C8-C10-P11-C12 78°; C6-C14-S15-C16 -87°,4.23
5,C5-C6-O7-C8 7°; C6-O7-C8-C9 -86°; O7-C8-C10-P11 -79°; C8-C10-P11-C12 -66°; C6-C14-S15-C16 -60°,4.26